Calculated conformers of CO[C@H]1[C@H]2[C@@H](C)[C@H]([N+](=O)[O-])CN[C@H]2N(C(C)=O)CN1B(O)O (gas phase, atoms numbered as in the SMILES, hydrogens last, ±0.1 kcal/mol):

| conformer | shape | energy above the lowest (kcal/mol) |
| --- | --- | --- |
| 1 | C1-O2-C3-C4 173°; C5-C7-N8-O9 128°; C13-N14-C15-C16 -18°; C18-N19-B20-O21 -179°; N19-B20-O21-H42 -178°; C3 on C4 axial; C6 on C5 equatorial; N8 on C7 equatorial; N14 on C13 equatorial | 0.00 |
| 2 | C1-O2-C3-C4 169°; C5-C7-N8-O9 123°; C13-N14-C15-C16 177°; C18-N19-B20-O21 -1°; N19-B20-O21-H42 179°; C3 on C4 axial; C6 on C5 equatorial; N8 on C7 equatorial; N14 on C13 equatorial | 0.12 |
| 3 | C1-O2-C3-C4 169°; C5-C7-N8-O9 -57°; C13-N14-C15-C16 177°; C18-N19-B20-O21 2°; N19-B20-O21-H42 178°; C3 on C4 axial; C6 on C5 equatorial; N8 on C7 equatorial; N14 on C13 equatorial | 0.57 |
| 4 | C1-O2-C3-C4 168°; C5-C7-N8-O9 -56°; C13-N14-C15-C16 177°; C18-N19-B20-O21 -179°; N19-B20-O21-H42 -180°; C3 on C4 axial; C6 on C5 equatorial; N8 on C7 equatorial; N14 on C13 equatorial | 1.11 |